Computed bonds broken and formed (gas phase, 298.15 K, bond dissociation enthalpies in kJ/mol, ±2 kJ/mol)

C=CCC(N)CC#N + hydrogen chloride, Cl -> C=CCC(Cl)CC#N + ammonia, N
Broken: C-N in C=CCC(N)CC#N 370.2, Cl-H in hydrogen chloride, Cl 431.1
Formed: C-Cl in C=CCC(Cl)CC#N 355.3, N-H in ammonia, N 448.6
ΔH = 801.3 - 803.9 = -2.6 kJ/mol

CC(=O)C1CC([N+](=O)[O-])C(=O)O1 + chlorine, ClCl -> acetyl chloride, CC(=O)Cl + O=C1OC(Cl)CC1[N+](=O)[O-]
Broken: C-C in CC(=O)C1CC([N+](=O)[O-])C(=O)O1 342.8, Cl-Cl in chlorine, ClCl 242.0
Formed: C-Cl in acetyl chloride, CC(=O)Cl 352.4, C-Cl in O=C1OC(Cl)CC1[N+](=O)[O-] 347.0
ΔH = 584.8 - 699.4 = -114.6 kJ/mol

COC(=O)C(F)COC(C)=O + water, O -> methanol, CO + CC(=O)OCC(F)C(=O)O
Broken: C-O in COC(=O)C(F)COC(C)=O 378.3, O-H in water, O 496.4
Formed: C-O in methanol, CO 384.1, O-H in CC(=O)OCC(F)C(=O)O 464.9
ΔH = 874.7 - 849.0 = 25.7 kJ/mol